Enthalpies of isomers, computed (gas phase, 298.15 K)

**C6H4F6O (±1 kJ/mol)**

| isomer | relative enthalpy (kJ/mol) |
| --- | --- |
| O=C[C@H](/C=C/C(F)(F)F)C(F)(F)F | 0.0 |
| O=C[C@H](/C=C\C(F)(F)F)C(F)(F)F | 8.3 |

**C7H12O3 (±0.8 kJ/mol)**

| isomer | relative enthalpy (kJ/mol) |
| --- | --- |
| COC(=O)[C@H]1C[C@H](C)CO1 | 0.0 |
| COC(=O)[C@H]1C[C@@H](C)CO1 | 0.8 |

**C6H15NSi (±0.8 kJ/mol)**

| isomer | relative enthalpy (kJ/mol) |
| --- | --- |
| CC(C)(C)[C@H]1C[N@]1[SiH3] | 0.0 |
| CC(C)(C)[C@H]1C[N@@]1[SiH3] | 16.9 |

**C9H10F5NO (±3 kJ/mol)**

| isomer | relative enthalpy (kJ/mol) |
| --- | --- |
| CC(C)(C)c1nc(C(F)(F)F)oc1C(F)F | 0.0 |
| N#C[C@@H]1[C@H](C(F)F)CCCO[C@H]1C(F)(F)F | 6.6 |

**C10H6ClN7O4 (±1.3 kJ/mol)**

| isomer | relative enthalpy (kJ/mol) |
| --- | --- |
| Nc1cnc(C(=O)c2nc(/C=N\O)ncc2Cl)nc1[N+](=O)[O-] | 0.0 |
| Nc1cnc(C(=O)c2nc(/C=N/O)ncc2Cl)nc1[N+](=O)[O-] | 1.2 |

**C8H18N2 (±0.8 kJ/mol)**

| isomer | relative enthalpy (kJ/mol) |
| --- | --- |
| CC[C@H]1CCC[C@@H](CN)N1 | 0.0 |
| CC[C@H]1CCC[C@H](CN)N1 | 8.3 |